## Electron affinities of radicals, calculated (gas phase, 298.15 K, machine-learned potential, ±0.4 kcal/mol)

radical: anion | electron affinity (kcal/mol)
CSc1cc([O])on1: CSc1cc([O-])on1 | 65.2
C=C[CH]C(=O)CN(C)C: C=C[CH-]C(=O)CN(C)C | 43.4
C=CCC(=O)[CH]N(C)C: C=CCC(=O)[CH-]N(C)C | 30.1
CC[N]C(=O)CN: CC[N-]C(=O)CN | 64.0
CCNC(=O)[CH]N: CCNC(=O)[CH-]N | 23.4
CCNC(=O)C[NH]: CCNC(=O)C[NH-] | 33.1